**Computed tautomeric equilibria (isolated molecules, 298.15 K, from a machine-learned potential, ±1.5 kJ/mol)**

tautomer A,tautomer B,ΔH (A to B) (kJ/mol),ΔG (A to B) (kJ/mol)
O=CC=CNS,OC=CC=NS,10,10
O=CCC=NS,OC=CC=NS,-13,-8
C=C(O)OC1CCCO1,CC(=O)OC1CCCO1,-102,-107
O=C1C=NC=C(Cl)C1,Oc1cncc(Cl)c1,-84,-80
CC#CC=C=[N+]([O-])O,CC#CC=C[N+](=O)[O-],-167,-164